# Bonds broken and formed, computed (gas phase, 298.15 K, bond dissociation enthalpies in kcal/mol, machine-learned potential, ±0.5 kcal/mol)

CC(C)CN(C)C(=O)CBr + hydrogen bromide (Br) -> O=C(Br)CBr + CNCC(C)C: ΔH 18.4 kcal/mol
  broken: C-N in CC(C)CN(C)C(=O)CBr 90.4, Br-H in hydrogen bromide (Br) 87.2
  formed: C-Br in O=C(Br)CBr 65.8, N-H in CNCC(C)C 93.4